Electron affinities of radicals (computed, gas phase, 298.15 K, from a machine-learned potential, ±2 kJ/mol)

radical	anion	electron affinity (kJ/mol)
[CH2]C(=O)c1ccc(CC)o1	[CH2-]C(=O)c1ccc(CC)o1	192
[CH2]S(=O)(=O)c1ccc(CC)o1	[CH2-]S(=O)(=O)c1ccc(CC)o1	231
CC(C)c1ccc(C([O])=O)o1	CC(C)c1ccc(C(=O)[O-])o1	348